# Geometry (calculated, isolated molecules, Å, at the energy minimum)

13
C3H4F3NO2
F 1.8722 -1.3601 -0.4158
H -2.1245 0.7556 -0.6047
H -1.0920 0.1194 1.7876
H -1.3687 -1.3422 0.8518
C -1.2425 -0.2590 0.7734
C -0.0020 0.0186 -0.0278
N -0.1298 0.7085 -1.0892
F 2.1890 0.4359 0.7356
F 1.1255 -1.2238 1.5966
C 1.3189 -0.5333 0.4666
O -2.3877 0.3216 0.2134
H 0.7834 1.4399 -2.5228
O 1.0582 0.9188 -1.7647
SMILES: OC/C(=N/O)C(F)(F)F

13
C3H4F3NO2
C 0.2653 -0.1702 -0.1535
H -0.7732 1.7463 1.2415
H 2.0189 1.0744 1.8778
C 0.3758 -0.8749 -1.4777
F -0.1705 -2.0967 -1.3815
C -1.1033 0.0237 0.4491
N 1.3632 0.2158 0.3646
H -1.1413 -0.5279 1.3922
O 1.1327 0.8388 1.5921
F -0.3132 -0.2124 -2.4122
O -1.4177 1.3858 0.6271
F 1.6196 -1.0149 -1.9027
H -1.8564 -0.3878 -0.2169
SMILES: OC/C(=N\O)C(F)(F)F

13
C3H5F2NO2
H 1.2193 -2.2666 1.4592
F -0.5805 2.3646 0.7032
O 0.5789 -1.8468 0.8802
H 1.3577 1.9019 0.8726
H -1.7271 -0.7116 0.0914
C 0.1752 0.2173 0.2188
C -0.9864 -0.2914 -0.5945
H -1.4439 0.5390 -1.1245
F 0.7365 2.1180 -1.0142
N 0.9514 -0.5000 0.9337
H -0.1937 -1.9709 -1.1016
O -0.5874 -1.2297 -1.5694
C 0.4999 1.6762 0.2450
SMILES: OC/C(=N\O)C(F)F

16
C4H7F2NO2
H -1.3141 -0.6157 1.9566
C -0.4618 0.1717 -1.8658
C -0.7828 0.2790 1.6147
H 3.0696 -0.0714 -0.0751
O -0.1510 0.9011 2.7009
C 0.1569 -0.1322 0.5214
F -0.9757 -0.4632 -2.9493
F -1.3078 1.1952 -1.5649
O 2.1837 -0.2900 -0.3722
H -1.4081 -1.1519 -0.5181
H 0.5008 0.5969 -2.1377
C -0.3974 -0.7908 -0.7049
H -1.5299 0.9498 1.1791
H 0.2350 -1.6275 -0.9953
N 1.3920 0.1199 0.7094
H 0.7907 0.9292 2.5011
SMILES: OC/C(CC(F)F)=N/O

16
C4H8ClNO2
H -0.6302 2.0002 -2.2265
C 0.1020 0.4877 0.2280
C 0.8673 -0.6743 -0.3296
C -0.0645 0.6084 1.7135
C -0.0192 -1.6962 -1.0212
H -0.5654 -0.2966 2.0695
H 1.5796 -0.3013 -1.0678
H -1.0271 2.2175 1.3111
Cl -1.1389 -2.4738 0.1358
H 0.9347 0.6223 2.1626
H 0.5774 -2.4918 -1.4557
N -0.4224 1.4153 -0.4719
O -0.2081 1.2271 -1.8461
H 1.4243 -1.1591 0.4717
H -0.6291 -1.2321 -1.7875
O -0.7801 1.7467 2.1142
SMILES: OC/C(CCCl)=N/O

16
C4H8ClNO2
H -0.0079 -1.3486 -2.0291
H -1.8244 1.4664 -2.5576
C -0.5626 -0.2346 1.0893
N -1.3261 0.7490 -0.9113
H -0.0487 1.8084 1.5553
O -1.1396 0.8451 -2.3030
C 0.2581 0.8044 1.8312
O 1.2417 -1.7953 -0.5086
C 0.5207 -0.8252 -1.2345
H 0.1829 0.6749 2.9062
C -0.4921 -0.0745 -0.4023
H 1.8510 -1.3322 0.0731
H 1.1813 -0.1008 -1.7176
Cl 2.0086 0.6993 1.4413
H -0.2443 -1.2373 1.3670
H -1.5987 -0.0989 1.4006
SMILES: OC/C(CCCl)=N\O